Calculated conformers of C#CC[SiH2]OCCC#N (gas phase, atoms numbered as in the SMILES, hydrogens last, ±0.1 kcal/mol):

conformer: shape | ΔE (kcal/mol)
- 1: C2-C3-Si4-O5 63°; C3-Si4-O5-C6 -76°; Si4-O5-C6-C7 -163°; O5-C6-C7-C8 -179° | 0.00
- 2: C2-C3-Si4-O5 -68°; C3-Si4-O5-C6 69°; Si4-O5-C6-C7 178°; O5-C6-C7-C8 64° | 0.36
- 3: C2-C3-Si4-O5 -180°; C3-Si4-O5-C6 -179°; Si4-O5-C6-C7 -180°; O5-C6-C7-C8 -180° | 0.41
- 4: C2-C3-Si4-O5 50°; C3-Si4-O5-C6 49°; Si4-O5-C6-C7 -179°; O5-C6-C7-C8 -179° | 0.60
- 5: C2-C3-Si4-O5 -177°; C3-Si4-O5-C6 -70°; Si4-O5-C6-C7 -174°; O5-C6-C7-C8 -179° | 0.67